Bond lengths and angles, computed (isolated molecules, atoms numbered as in the SMILES, hydrogens last):

CO[C@@H]1CN[C@@H]2CCCC[C@@]23CC[C@H]13

bond: length (Å)
C1-O2: 1.409
O2-C3: 1.417
C3-C4: 1.551
C4-N5: 1.465
N5-C6: 1.476
C6-C7: 1.521
C7-C8: 1.526
C8-C9: 1.525
C9-C10: 1.527
C10-C11: 1.535
C11-C12: 1.557
C12-C13: 1.563
C13-C14: 1.537
C14-C3: 1.504
C11-C6: 1.527
C14-C11: 1.535

angle: value (degrees)
C1-O2-C3: 112.8
O2-C3-C4: 113.5
O2-C3-C14: 110.8
C4-C3-C14: 103.7
C3-C4-N5: 117.3
C4-N5-C6: 116.2
N5-C6-C7: 110.5
N5-C6-C11: 108.0
C7-C6-C11: 114.1
C6-C7-C8: 112.4
C7-C8-C9: 110.6
C8-C9-C10: 110.6
C9-C10-C11: 110.0
C10-C11-C12: 108.5

C=CCOC/C=C\CCO

bond: length (Å)
C1=C2: 1.330
C2-C3: 1.500
C3-O4: 1.415
O4-C5: 1.431
C5-C6: 1.492
C6=C7: 1.337
C7-C8: 1.501
C8-C9: 1.530
C9-O10: 1.411

angle: value (degrees)
C1-C2-C3: 124.6
C2-C3-O4: 113.8
C3-O4-C5: 112.5
O4-C5-C6: 107.0
C5-C6-C7: 124.9
C6-C7-C8: 126.9
C7-C8-C9: 111.9
C8-C9-O10: 112.8

C=CC#Cc1cnncc1NC(F)(F)F

bond: length (Å)
C1=C2: 1.338
C2-C3: 1.423
C3#C4: 1.213
C4-C5: 1.421
C5:C6: 1.400
C6:N7: 1.325
N7:N8: 1.335
N8:C9: 1.326
C9:C10: 1.401
C10-N11: 1.383
N11-C12: 1.400
C12-F13: 1.334
C12-F14: 1.339
C12-F15: 1.329
C10:C5: 1.392

angle: value (degrees)
C1-C2-C3: 123.6
C2-C3-C4: 176.9
C3-C4-C5: 176.9
C4-C5-C6: 122.4
C4-C5-C10: 121.1
C6-C5-C10: 116.5
C5-C6-N7: 124.5
C6-N7-N8: 118.7
N7-N8-C9: 120.3
N8-C9-C10: 123.6
C9-C10-N11: 124.0
C9-C10-C5: 116.4
N11-C10-C5: 119.5
C10-N11-C12: 123.4

C[C@@H]1CC[C@H](S)C1

bond: length (Å)
C1-C2: 1.517
C2-C3: 1.535
C3-C4: 1.545
C4-C5: 1.542
C5-S6: 1.812
C5-C7: 1.524
C7-C2: 1.527

angle: value (degrees)
C1-C2-C3: 113.9
C1-C2-C7: 114.6
C3-C2-C7: 102.4
C2-C3-C4: 106.0
C3-C4-C5: 105.3
C4-C5-S6: 109.6
C4-C5-C7: 104.4
S6-C5-C7: 115.8
C5-C7-C2: 102.7

C=C[C@@H](C#N)O/C=C/c1ccco1

bond: length (Å)
C1=C2: 1.329
C2-C3: 1.501
C3-C4: 1.476
C4#N5: 1.156
C3-O6: 1.415
O6-C7: 1.363
C7=C8: 1.339
C8-C9: 1.445
C9:C10: 1.362
C10:C11: 1.431
C11:C12: 1.354
C12:O13: 1.363
O13:C9: 1.363

angle: value (degrees)
C1-C2-C3: 125.0
C2-C3-C4: 112.1
C2-C3-O6: 107.3
C4-C3-O6: 111.3
C3-C4-N5: 178.9
C3-O6-C7: 117.0
O6-C7-C8: 127.3
C7-C8-C9: 122.4
C8-C9-C10: 131.6
C8-C9-O13: 118.4
C10-C9-O13: 110.0
C9-C10-C11: 106.4
C10-C11-C12: 106.0
C11-C12-O13: 110.7